Isomers (computed, isolated molecules, 298.15 K)

C11H8OS (±2 kJ/mol):

isomer	relative enthalpy (kJ/mol)
C(=Cc1ccco1)=Cc1cccs1	204.0
C#Cc1cc2ccc(SC)cc2o1	175.1
O=Cc1cscc1-c1ccccc1	8.5
O=Cc1ccc(-c2cccs2)cc1	0.0

C10H20N2OS (±1 kJ/mol):

isomer	relative enthalpy (kJ/mol)
CS[C@@H]1CCC[C@@H](N[C@H]2CCCO2)N1	8.1
CS[C@@H]1CCC[C@@H](N[C@@H]2CCCO2)N1	7.0
CS[C@@H]1CCC[C@H](N[C@H]2CCCO2)N1	2.9
CS[C@@H]1CCC[C@H](N[C@@H]2CCCO2)N1	0.0

C7H10O4 (±0.9 kJ/mol):

isomer	relative enthalpy (kJ/mol)
COC(=O)[C@@H]1O[C@H]1CC(C)=O	4.5
COC(=O)[C@@H]1O[C@@H]1CC(C)=O	0.0

C5H9NO2 (±0.8 kJ/mol):

isomer	relative enthalpy (kJ/mol)
C/N=C(\CO)CC=O	5.1
C/N=C(/CO)CC=O	0.0

C14H15NO2 (±1.1 kJ/mol):

isomer	relative enthalpy (kJ/mol)
CC(=O)O/C=C/C=C\C=C/c1ccc(N)cc1	15.9
CC(=O)O/C=C/C=C/C=C\c1ccc(N)cc1	10.5
CC(=O)O/C=C/C=C\C=C\c1ccc(N)cc1	5.3
CC(=O)O/C=C/C=C/C=C/c1ccc(N)cc1	0.0

C14H17NO2 (±3 kJ/mol):

isomer	relative enthalpy (kJ/mol)
CC(=O)NC/C=C\C(=O)CCc1ccccc1	79.2
CC(=O)NCC(=O)/C=C/CCc1ccccc1	73.0
CC(=O)[C@@H]1CCN(Cc2ccccc2)C(=O)C1	28.7
CC(=O)Oc1cc2cccc(C(C)(C)C)c2[nH]1	17.9
CC(=O)Oc1cccc2cc(C(C)(C)C)[nH]c12	0.0

C8H12NOP (±0.9 kJ/mol):

isomer	relative enthalpy (kJ/mol)
C=C(C#N)CO/C=C\P(C)C	7.3
C=C(C#N)CO/C=C/P(C)C	0.0

C5H8N2O2 (±0.8 kJ/mol):

isomer	relative enthalpy (kJ/mol)
CO/C(CC#N)=N\CO	16.0
CO/C(CC#N)=N/CO	0.0